**Computed vibrations (gas phase, harmonic)**

CN[C@H]1CCCC[C@](/C=N/O)([C@H](N)[N+](=O)[O-])C1, C10H20N4O3

Vibrational wavenumbers, cm⁻¹: 42, 54, 72, 85, 111, 113, 140, 154, 170, 196, 237, 250, 265, 290, 301, 312, 315, 336, 347, 374, 388, 411, 454, 455, 470, 512, 532, 604, 640, 698, 759, 776, 808, 834, 847, 855, 871, 886, 896, 962, 966, 974, 982, 1004, 1027, 1060, 1084, 1098, 1112, 1131, 1142, 1167, 1182, 1197, 1216, 1235, 1256, 1267, 1279, 1289, 1312, 1324, 1329, 1345, 1357, 1382, 1390, 1395, 1402, 1409, 1415, 1427, 1434, 1461, 1484, 1493, 1495, 1500, 1509, 1514, 1516, 1533, 1604, 1676, 1695, 2940, 2972, 3017, 3030, 3035, 3035, 3056, 3069, 3078, 3082, 3084, 3093, 3116, 3122, 3127, 3132, 3522, 3529, 3615, 3842
Zero-point energy: 8.703 eV
Entropy at 298.15 K (vibrations below 60 cm^-1 counted as 60): 555.0 J/(mol K)
Rotational constants (GHz): 0.538, 0.396, 0.317

CN[C@H]1CCCC[C@](/C=N\O)([C@H](N)[N+](=O)[O-])C1, C10H20N4O3

Vibrational wavenumbers, cm⁻¹: 32, 56, 68, 73, 103, 126, 145, 156, 178, 183, 233, 242, 270, 281, 286, 323, 325, 338, 356, 402, 404, 434, 445, 482, 498, 518, 532, 633, 681, 717, 750, 766, 804, 818, 827, 836, 877, 884, 894, 912, 927, 954, 964, 990, 1014, 1061, 1070, 1094, 1106, 1135, 1153, 1154, 1174, 1179, 1203, 1237, 1256, 1271, 1280, 1304, 1320, 1324, 1340, 1345, 1365, 1381, 1392, 1394, 1395, 1398, 1401, 1411, 1422, 1460, 1483, 1490, 1493, 1496, 1504, 1510, 1516, 1529, 1606, 1675, 1700, 2981, 3005, 3015, 3020, 3027, 3041, 3056, 3067, 3071, 3079, 3085, 3088, 3110, 3120, 3140, 3164, 3505, 3532, 3628, 3835
Zero-point energy: 8.699 eV
Entropy at 298.15 K (vibrations below 60 cm^-1 counted as 60): 554.6 J/(mol K)
Rotational constants (GHz): 0.558, 0.370, 0.349

CN[C@H]1CCCC[C@@H](NC)CC1, C10H22N2

Vibrational wavenumbers, cm⁻¹: 56, 78, 98, 130, 178, 199, 220, 237, 258, 278, 301, 316, 322, 416, 437, 445, 468, 478, 606, 659, 704, 750, 777, 799, 820, 839, 889, 897, 913, 980, 1003, 1014, 1023, 1075, 1078, 1110, 1113, 1140, 1141, 1144, 1151, 1166, 1174, 1196, 1219, 1235, 1258, 1271, 1283, 1312, 1332, 1350, 1365, 1370, 1384, 1388, 1397, 1405, 1408, 1417, 1456, 1460, 1480, 1488, 1491, 1493, 1497, 1499, 1503, 1513, 1515, 1530, 1531, 1533, 2909, 2962, 2981, 2992, 3015, 3020, 3037, 3040, 3046, 3052, 3056, 3066, 3069, 3073, 3078, 3082, 3093, 3108, 3115, 3122, 3518, 3522
Zero-point energy: 8.705 eV
Entropy at 298.15 K (vibrations below 60 cm^-1 counted as 60): 463.3 J/(mol K)
Rotational constants (GHz): 1.677, 0.547, 0.491

CN[C@H]1CCCC[C@H](P(C)C)[C@@H]([C@H](C)c2ncno2)C1, C15H28N3OP

Vibrational wavenumbers, cm⁻¹: 30, 37, 52, 60, 66, 76, 111, 133, 145, 169, 188, 198, 209, 219, 229, 235, 239, 258, 266, 269, 280, 292, 295, 316, 377, 415, 438, 452, 469, 493, 507, 569, 596, 650, 665, 696, 708, 728, 735, 778, 799, 813, 828, 868, 878, 892, 902, 908, 914, 921, 922, 965, 967, 972, 978, 998, 1014, 1025, 1052, 1075, 1079, 1105, 1114, 1125, 1132, 1146, 1152, 1164, 1187, 1193, 1200, 1217, 1237, 1240, 1261, 1270, 1286, 1296, 1303, 1309, 1316, 1330, 1333, 1352, 1367, 1376, 1378, 1387, 1396, 1406, 1412, 1418, 1432, 1460, 1468, 1469, 1477, 1480, 1488, 1493, 1495, 1497, 1501, 1503, 1506, 1512, 1525, 1528, 1534, 1614, 2924, 2969, 3006, 3023, 3025, 3027, 3030, 3033, 3035, 3039, 3046, 3048, 3061, 3070, 3077, 3077, 3079, 3085, 3101, 3109, 3113, 3123, 3125, 3128, 3128, 3134, 3270, 3522
Zero-point energy: 11.544 eV
Entropy at 298.15 K (vibrations below 60 cm^-1 counted as 60): 635.2 J/(mol K)
Rotational constants (GHz): 0.357, 0.267, 0.178

CN[C@H]1CCCC[C@H](P(C)C)[C@@H]([C@@H](C)c2ncno2)C1, C15H28N3OP

Vibrational wavenumbers, cm⁻¹: 23, 39, 50, 54, 72, 103, 106, 124, 142, 157, 166, 184, 193, 204, 221, 232, 245, 253, 255, 275, 279, 299, 324, 331, 372, 388, 396, 418, 457, 463, 506, 520, 606, 650, 681, 712, 727, 740, 759, 790, 804, 822, 830, 862, 872, 878, 899, 910, 918, 922, 928, 962, 970, 973, 991, 1000, 1015, 1032, 1048, 1080, 1082, 1098, 1107, 1128, 1133, 1145, 1150, 1170, 1177, 1192, 1201, 1210, 1227, 1237, 1272, 1276, 1288, 1292, 1297, 1315, 1326, 1332, 1336, 1352, 1360, 1368, 1381, 1389, 1397, 1399, 1405, 1415, 1428, 1456, 1464, 1468, 1477, 1481, 1484, 1489, 1497, 1499, 1500, 1503, 1505, 1508, 1520, 1526, 1528, 1614, 2926, 2964, 2997, 3011, 3014, 3021, 3028, 3031, 3036, 3049, 3051, 3052, 3056, 3059, 3070, 3075, 3088, 3090, 3098, 3114, 3119, 3121, 3122, 3130, 3131, 3141, 3270, 3520
Zero-point energy: 11.532 eV
Entropy at 298.15 K (vibrations below 60 cm^-1 counted as 60): 637.4 J/(mol K)
Rotational constants (GHz): 0.357, 0.264, 0.187

CN[C@H]1CCCC[C@H](S(=O)(=O)Nc2ccc3ccccc3c2)C1, C18H24N2O2S

Vibrational wavenumbers, cm⁻¹: 15, 22, 29, 59, 88, 93, 113, 124, 147, 182, 191, 211, 221, 238, 238, 283, 296, 310, 321, 347, 354, 378, 406, 416, 429, 478, 490, 506, 507, 517, 532, 537, 546, 569, 619, 639, 656, 738, 757, 768, 777, 783, 785, 817, 821, 830, 856, 871, 890, 907, 914, 927, 935, 957, 963, 978, 982, 998, 1010, 1017, 1038, 1047, 1066, 1095, 1128, 1143, 1147, 1153, 1160, 1170, 1175, 1183, 1196, 1205, 1217, 1230, 1232, 1258, 1269, 1271, 1290, 1310, 1314, 1327, 1347, 1350, 1372, 1386, 1391, 1395, 1399, 1406, 1409, 1415, 1421, 1446, 1461, 1488, 1490, 1490, 1495, 1499, 1500, 1506, 1507, 1511, 1528, 1556, 1625, 1648, 1681, 2928, 2973, 3017, 3022, 3022, 3030, 3044, 3052, 3069, 3076, 3078, 3082, 3090, 3100, 3126, 3168, 3175, 3179, 3189, 3194, 3207, 3209, 3514, 3585
Zero-point energy: 10.902 eV
Entropy at 298.15 K (vibrations below 60 cm^-1 counted as 60): 620.0 J/(mol K)
Rotational constants (GHz): 0.323, 0.156, 0.139